## Computed interaction energies of C[S@@](=O)C1CC1 and c1ccoc1, S···C (gas phase, molecules kept rigid in the shapes that they have in contact, zero with the same shapes far apart, ±0.1 kcal/mol)

{"distance_angstrom": 3.50, "interaction_energy_kcal_per_mol": -1.8}
{"distance_angstrom": 3.70, "interaction_energy_kcal_per_mol": -3.9}
{"distance_angstrom": 3.90, "interaction_energy_kcal_per_mol": -4.4}
{"distance_angstrom": 4.10, "interaction_energy_kcal_per_mol": -4.1}
{"distance_angstrom": 4.30, "interaction_energy_kcal_per_mol": -3.6}
{"distance_angstrom": 4.60, "interaction_energy_kcal_per_mol": -2.8}
{"distance_angstrom": 4.90, "interaction_energy_kcal_per_mol": -2.0}
{"distance_angstrom": 5.40, "interaction_energy_kcal_per_mol": -1.2}
{"distance_angstrom": 5.90, "interaction_energy_kcal_per_mol": -0.8}
{"distance_angstrom": 6.90, "interaction_energy_kcal_per_mol": -0.3}
{"distance_angstrom": 7.90, "interaction_energy_kcal_per_mol": -0.2}
{"distance_angstrom": 9.90, "interaction_energy_kcal_per_mol": -0.1}